## Bond lengths and angles of C[C@H]1CCCC[C@H]1/C=N\[C@H]1CCNC1, calculated (isolated molecules, atoms numbered as in the SMILES, hydrogens last)

| bond | length (Å) |
| --- | --- |
| C1-C2 | 1.527 |
| C2-C3 | 1.531 |
| C3-C4 | 1.526 |
| C4-C5 | 1.525 |
| C5-C6 | 1.524 |
| C6-C7 | 1.530 |
| C7-C8 | 1.510 |
| C8=N9 | 1.272 |
| N9-C10 | 1.455 |
| C10-C11 | 1.538 |
| C11-C12 | 1.551 |
| C12-N13 | 1.468 |
| N13-C14 | 1.459 |
| C7-C2 | 1.544 |
| C14-C10 | 1.538 |
| C1-H15 | 1.090 |
| C1-H16 | 1.090 |
| C1-H17 | 1.089 |
| C2-H18 | 1.094 |
| C3-H19 | 1.092 |
| C3-H20 | 1.094 |
| C4-H21 | 1.091 |
| C4-H22 | 1.093 |
| C5-H23 | 1.091 |
| C5-H24 | 1.094 |
| C6-H25 | 1.094 |
| C6-H26 | 1.092 |
| C7-H27 | 1.095 |
| C8-H28 | 1.091 |
| C10-H29 | 1.092 |
| C11-H30 | 1.090 |
| C11-H31 | 1.088 |
| C12-H32 | 1.090 |
| C12-H33 | 1.087 |
| N13-H34 | 1.013 |
| C14-H35 | 1.089 |
| C14-H36 | 1.093 |

| angle | value (degrees) |
| --- | --- |
| C1-C2-C3 | 112.0 |
| C1-C2-C7 | 112.8 |
| C3-C2-C7 | 109.5 |
| C2-C3-C4 | 112.7 |
| C3-C4-C5 | 110.7 |
| C4-C5-C6 | 111.0 |
| C5-C6-C7 | 111.5 |
| C6-C7-C8 | 110.1 |
| C6-C7-C2 | 111.6 |
| C8-C7-C2 | 111.5 |
| C7-C8-N9 | 129.3 |
| C8-N9-C10 | 120.5 |
| N9-C10-C11 | 109.0 |
| N9-C10-C14 | 107.3 |